Bonds broken and formed, calculated (gas phase, 298.15 K, bond dissociation enthalpies in kJ/mol, ±2 kJ/mol)

C=CC1CC1C + hydrogen peroxide (OO) → C=CC1CC1CO + water (O); broken C-H in C=CC1CC1C 406, O-O in hydrogen peroxide (OO) 210; formed C-O in C=CC1CC1CO 381, H-O in water (O) 496; ΔH 616 - 877 = -261 kJ/mol

C=CC(N)C(=O)NCCN + methane (C) → ethylamine (CCN) + C=CC(N)C(=O)NC; broken C-C in C=CC(N)C(=O)NCCN 321, C-H in methane (C) 438; formed C-C in ethylamine (CCN) 345, C-H in C=CC(N)C(=O)NC 390; ΔH 759 - 735 = 24 kJ/mol